## Calculated deprotonation enthalpies (gas phase, 298.15 K, machine-learned potential, ±2 kJ/mol)

### O=C(O)c1c(N=Cc2cnc[nH]2)cc(Cl)cc1C(F)(F)F

| ion formed | atom | deprotonation enthalpy (kJ/mol) |
| --- | --- | --- |
| O=C([O-])c1c(N=Cc2cnc[nH]2)cc(Cl)cc1C(F)(F)F | O | 1332 |
| O=C(O)c1c(N=Cc2cnc[n-]2)cc(Cl)cc1C(F)(F)F | N | 1337 |

### C=CC(=C)C(=O)O

| ion formed | atom | deprotonation enthalpy (kJ/mol) |
| --- | --- | --- |
| C=CC(=C)C(=O)[O-] | O | 1428 |

### NCC1CCN([N+](=O)[O-])C(=O)C1

| ion formed | atom | deprotonation enthalpy (kJ/mol) |
| --- | --- | --- |
| NCC1[CH-]C(=O)N([N+](=O)[O-])CC1 | C | 1471 |
| [NH-]CC1CCN([N+](=O)[O-])C(=O)C1 | N | 1581 |